Deprotonation enthalpies (computed, gas phase, 298.15 K, machine-learned potential, ±0.02 eV)

**CC(C)(C)C1CCCC1CO**

{"ion_formed": "CC(C)(C)C1CCCC1C[O-]", "atom": "O", "deprotonation_enthalpy_ev": 16.157}

**CC(=O)N1CCOC(C(=O)O)C1**

{"ion_formed": "CC(=O)N1CCOC(C(=O)[O-])C1", "atom": "O", "deprotonation_enthalpy_ev": 14.401}
{"ion_formed": "CC(=O)N1CCO[C-](C(=O)O)C1", "atom": "C", "deprotonation_enthalpy_ev": 15.534}
{"ion_formed": "[CH2-]C(=O)N1CCOC(C(=O)O)C1", "atom": "C", "deprotonation_enthalpy_ev": 15.834}

**CSN1CCC(C#N)C1**

{"ion_formed": "CSN1CC[C-](C#N)C1", "atom": "C", "deprotonation_enthalpy_ev": 15.923}

**O=C1CCCC1c1ccco1**

{"ion_formed": "O=C1CCC[C-]1c1ccco1", "atom": "C", "deprotonation_enthalpy_ev": 15.114}
{"ion_formed": "O=C1[CH-]CCC1c1ccco1", "atom": "C", "deprotonation_enthalpy_ev": 15.643}

**NCc1cc(Cl)c(C2CC2)o1**

{"ion_formed": "[NH-]Cc1cc(Cl)c(C2CC2)o1", "atom": "N", "deprotonation_enthalpy_ev": 16.818}

**C#CC1CCC(C(=O)O)C1**

{"ion_formed": "C#CC1CCC(C(=O)[O-])C1", "atom": "O", "deprotonation_enthalpy_ev": 14.790}
{"ion_formed": "[C-]#CC1CCC(C(=O)O)C1", "atom": "C", "deprotonation_enthalpy_ev": 15.728}
{"ion_formed": "C#CC1CC[C-](C(=O)O)C1", "atom": "C", "deprotonation_enthalpy_ev": 15.895}